Computed positions (Å), relaxed molecules. Atoms in the order of the SMILES, hydrogens last

{"atoms": ["C", "O", "C", "C", "N", "C", "O", "N", "C", "O", "H", "H", "H", "H", "H", "H", "H", "H"],
 "positions": [[-0.263, -2.261, 1.91], [0.276, -1.037, 1.457], [-0.599, -0.376, 0.576], [0.092, 0.901, 0.149], [1.324, 0.666, -0.567], [1.255, 1.041, -1.877], [2.066, 0.881, -2.752], [0.015, 1.685, -2.021], [-0.745, 1.652, -0.882], [-1.853, 2.098, -0.723], [0.466, -2.706, 2.578], [-1.2, -2.099, 2.449], [-0.451, -2.938, 1.072], [-0.806, -1.001, -0.302], [-1.549, -0.132, 1.062], [0.247, 1.536, 1.023], [2.007, -0.005, -0.265], [-0.279, 2.094, -2.891]]}

Bonds of each atom but hydrogen, with their lengths:
C1: O2 1.412, H11 1.084, H12 1.093, H13 1.094
O2: C1 1.412, C3 1.407
C3: O2 1.407, C4 1.513, H14 1.097, H15 1.095
C4: C3 1.513, N5 1.444, C9 1.526, H16 1.091
N5: C4 1.444, C6 1.364, H17 1.004
C6: N5 1.364, O7 1.204, N8 1.405
O7: C6 1.204
N8: C6 1.405, C9 1.370, H18 1.005
C9: C4 1.526, N8 1.370, O10 1.205
O10: C9 1.205

Double bonds: C6=O7, C9=O10

SMILES: COC[C@H]1NC(=O)NC1=O

{"atoms": ["C", "C", "C", "C", "C", "N", "S", "C", "C", "C", "C", "C", "C", "C", "C", "H", "H", "H", "H", "H", "H", "H", "H", "H", "H", "H", "H", "H"],
 "positions": [[2.164, -2.572, -0.476], [2.125, -2.422, 0.847], [0.896, -2.476, 1.701], [-0.374, -2.955, 0.997], [-0.261, -4.336, 0.521], [-0.166, -5.43, 0.162], [0.599, -0.849, 2.481], [0.351, 0.135, 1.058], [-0.56, 1.118, 1.026], [-0.749, 2.067, -0.075], [0.145, 2.178, -1.147], [-0.098, 3.072, -2.18], [-1.23, 3.882, -2.159], [-2.118, 3.793, -1.094], [-1.876, 2.894, -0.062], [3.1, -2.502, -1.007], [1.284, -2.789, -1.065], [3.039, -2.214, 1.389], [1.09, -3.119, 2.562], [-1.211, -2.897, 1.69], [-0.609, -2.306, 0.153], [1.027, -0.052, 0.232], [-1.23, 1.233, 1.871], [1.04, 1.574, -1.17], [0.603, 3.144, -2.999], [-1.413, 4.582, -2.962], [-2.996, 4.421, -1.065], [-2.571, 2.824, 0.766]]}

Bonds of each atom but hydrogen, with their lengths:
C1: C2 1.332, H16 1.078, H17 1.081
C2: C1 1.332, C3 1.498, H18 1.083
C3: C2 1.498, C4 1.529, S7 1.829, H19 1.092
C4: C3 1.529, C5 1.465, H20 1.088, H21 1.090
C5: C4 1.465, N6 1.155
N6: C5 1.155
S7: C3 1.829, C8 1.748
C8: S7 1.748, C9 1.341, H22 1.084
C9: C8 1.341, C10 1.466, H23 1.085
C10: C9 1.466, C11 1.400, C15 1.398
C11: C10 1.400, C12 1.388, H24 1.080
C12: C11 1.388, C13 1.392, H25 1.080
C13: C12 1.392, C14 1.389, H26 1.081
C14: C13 1.389, C15 1.390, H27 1.080
C15: C10 1.398, C14 1.390, H28 1.083

Double bonds: C1=C2, C8=C9
Triple bond: C5#N6
Aromatic bonds: C10:C11, C10:C15, C11:C12, C12:C13, C13:C14, C14:C15

C3 [C@H]: H19, C4, S7 anticlockwise seen from C2
C8=C9 E: S7 and C10 on opposite sides

SMILES: C=C[C@H](CC#N)S/C=C/c1ccccc1

{"atoms": ["F", "C", "F", "C", "C", "C", "C", "C", "C", "C", "C", "C", "O", "H", "H", "H", "H", "H", "H", "H", "H", "H", "H"],
 "positions": [[-1.253, 0.812, -2.516], [-1.662, -0.145, -1.646], [-1.189, -1.334, -2.108], [-1.13, 0.146, -0.256], [0.374, 0.252, -0.199], [1.194, -0.865, -0.377], [2.575, -0.743, -0.301], [3.158, 0.493, -0.046], [2.351, 1.61, 0.13], [0.968, 1.487, 0.054], [-1.667, -0.884, 0.705], [-2.137, -0.489, 2.027], [-3.067, -0.788, 0.979], [-2.75, -0.189, -1.668], [-1.564, 1.109, 0.024], [0.756, -1.829, -0.591], [3.197, -1.615, -0.445], [4.233, 0.586, 0.013], [2.795, 2.577, 0.324], [0.342, 2.36, 0.187], [-1.314, -1.9, 0.565], [-2.121, -1.205, 2.838], [-2.089, 0.555, 2.309]]}

Bonds of each atom but hydrogen, with their lengths:
F1: C2 1.356
C2: F1 1.356, F3 1.360, C4 1.517, H14 1.089
F3: C2 1.360
C4: C2 1.517, C5 1.509, C11 1.508, H15 1.093
C5: C4 1.509, C6 1.397, C10 1.394
C6: C5 1.397, C7 1.388, H16 1.080
C7: C6 1.388, C8 1.390, H17 1.081
C8: C7 1.390, C9 1.389, H18 1.081
C9: C8 1.389, C10 1.391, H19 1.082
C10: C5 1.394, C9 1.391, H20 1.082
C11: C4 1.508, C12 1.458, O13 1.430, H21 1.085
C12: C11 1.458, O13 1.433, H22 1.082, H23 1.082
O13: C11 1.430, C12 1.433

Aromatic bonds: C5:C6, C5:C10, C6:C7, C7:C8, C8:C9, C9:C10

C4 [C@H]: H15, C5, C11 anticlockwise seen from C2

SMILES: FC(F)[C@H](c1ccccc1)[C@H]1CO1

{"atoms": ["C", "O", "P", "C", "O", "O", "C", "C", "C", "C", "C", "C", "C", "C", "H", "H", "H", "H", "H", "H", "H", "H", "H", "H", "H", "H", "H", "H", "H"],
 "positions": [[-1.26, 1.693, -0.712], [-0.299, 2.651, -0.248], [1.245, 2.325, -0.346], [1.941, 3.909, 0.066], [1.677, 1.706, -1.602], [1.584, 1.44, 0.934], [2.01, 0.07, 0.767], [0.849, -0.843, 0.512], [-0.001, -1.211, 1.552], [-1.108, -2.014, 1.31], [-1.389, -2.474, 0.022], [-2.564, -3.375, -0.235], [-0.535, -2.101, -1.015], [0.571, -1.293, -0.777], [-1.346, 0.872, -0.001], [-0.965, 1.308, -1.685], [-2.205, 2.221, -0.786], [1.66, 4.628, -0.698], [1.575, 4.24, 1.034], [3.024, 3.815, 0.096], [2.725, 0.019, -0.052], [2.505, -0.179, 1.703], [0.199, -0.858, 2.556], [-1.762, -2.289, 2.128], [-3.338, -3.236, 0.517], [-2.259, -4.421, -0.209], [-2.999, -3.182, -1.214], [-0.741, -2.441, -2.022], [1.206, -0.979, -1.594]]}

Bonds of each atom but hydrogen, with their lengths:
C1: O2 1.434, H15 1.089, H16 1.087, H17 1.085
O2: C1 1.434, P3 1.581
P3: O2 1.581, C4 1.779, O5 1.465, O6 1.593
C4: P3 1.779, H18 1.086, H19 1.087, H20 1.087
O5: P3 1.465
O6: P3 1.593, C7 1.444
C7: O6 1.444, C8 1.499, H21 1.088, H22 1.088
C8: C7 1.499, C9 1.393, C14 1.393
C9: C8 1.393, C10 1.389, H23 1.083
C10: C9 1.389, C11 1.396, H24 1.083
C11: C10 1.396, C12 1.503, C13 1.394
C12: C11 1.503, H25 1.088, H26 1.090, H27 1.089
C13: C11 1.394, C14 1.390, H28 1.083
C14: C8 1.393, C13 1.390, H29 1.081

Double bond: P3=O5
Aromatic bonds: C8:C9, C8:C14, C9:C10, C10:C11, C11:C13, C13:C14

SMILES: CO[P@](C)(=O)OCc1ccc(C)cc1

{"atoms": ["C", "O", "C", "C", "C", "C", "C", "N", "C", "C", "H", "H", "H", "H", "H", "H", "H", "H", "H"],
 "positions": [[-0.854, -2.384, -0.042], [-0.822, -1.742, -1.303], [-0.336, -0.402, -1.256], [1.09, -0.349, -0.799], [1.526, 0.41, 0.202], [0.617, 1.3, 1.008], [1.108, 2.688, 0.982], [1.494, 3.777, 0.962], [-0.819, 1.247, 0.562], [-1.235, 0.48, -0.443], [-1.247, -3.381, -0.217], [-1.506, -1.86, 0.661], [0.143, -2.461, 0.397], [-0.384, -0.085, -2.3], [1.784, -0.983, -1.336], [2.572, 0.415, 0.476], [0.669, 0.989, 2.058], [-1.516, 1.874, 1.103], [-2.283, 0.469, -0.715]]}

Bonds of each atom but hydrogen, with their lengths:
C1: O2 1.415, H11 1.086, H12 1.093, H13 1.092
O2: C1 1.415, C3 1.426
C3: O2 1.426, C4 1.498, C10 1.499, H14 1.092
C4: C3 1.498, C5 1.330, H15 1.083
C5: C4 1.330, C6 1.506, H16 1.081
C6: C5 1.506, C7 1.473, C9 1.505, H17 1.096
C7: C6 1.473, N8 1.156
N8: C7 1.156
C9: C6 1.505, C10 1.331, H18 1.082
C10: C3 1.499, C9 1.331, H19 1.083

Double bonds: C4=C5, C9=C10
Triple bond: C7#N8

C6 [C@@H]: H17, C7, C9 clockwise seen from C5

SMILES: CO[C@@H]1C=C[C@@H](C#N)C=C1

{"atoms": ["C", "C", "C", "C", "C", "C", "C", "O", "O", "N", "O", "H", "H", "H", "H", "H", "H", "H", "H", "H", "H", "H"],
 "positions": [[-0.609, 2.237, -1.666], [0.281, 2.024, -0.698], [1.409, 1.044, -0.788], [1.268, -0.112, 0.216], [0.07, -0.963, -0.081], [-1.203, -0.785, 0.688], [-1.057, -1.134, 2.145], [-0.059, -1.531, 2.685], [-2.218, -0.946, 2.805], [0.016, -1.847, -1.003], [1.234, -1.936, -1.699], [-0.546, 1.704, -2.606], [-1.414, 2.947, -1.547], [0.189, 2.573, 0.235], [1.468, 0.639, -1.797], [2.353, 1.553, -0.582], [2.157, -0.737, 0.173], [1.185, 0.279, 1.229], [-1.546, 0.249, 0.623], [-1.986, -1.412, 0.262], [-2.051, -1.196, 3.722], [1.057, -2.648, -2.317]]}

Bonds of each atom but hydrogen, with their lengths:
C1: C2 1.332, H12 1.082, H13 1.080
C2: C1 1.332, C3 1.497, H14 1.086
C3: C2 1.497, C4 1.538, H15 1.089, H16 1.092
C4: C3 1.538, C5 1.499, H17 1.088, H18 1.089
C5: C4 1.499, C6 1.498, N10 1.278
C6: C5 1.498, C7 1.505, H19 1.091, H20 1.090
C7: C6 1.505, O8 1.202, O9 1.349
O8: C7 1.202
O9: C7 1.349, H21 0.965
N10: C5 1.278, O11 1.406
O11: N10 1.406, H22 0.959

Double bonds: C1=C2, C5=N10, C7=O8

C5=N10 E: C6 and O11 on opposite sides

SMILES: C=CCC/C(CC(=O)O)=N\O

{"atoms": ["C", "Si", "C", "C", "N", "C", "O", "N", "C", "C", "O", "H", "H", "H", "H", "H", "H", "H", "H", "H", "H", "H", "H", "H", "H", "H", "H"],
 "positions": [[-1.329, -2.438, -0.927], [0.391, -1.784, -0.69], [1.546, -3.137, -0.132], [1.02, -0.975, -2.237], [0.437, -0.642, 0.651], [-0.256, 0.537, 0.618], [-0.988, 0.812, -0.334], [-0.094, 1.384, 1.669], [-0.862, 2.613, 1.802], [-0.43, 3.732, 0.867], [-0.911, 3.584, -0.447], [-1.693, -2.929, -0.023], [-2.011, -1.627, -1.175], [-1.352, -3.168, -1.738], [2.56, -2.765, 0.013], [1.592, -3.927, -0.884], [1.211, -3.593, 0.801], [2.036, -0.604, -2.104], [0.383, -0.137, -2.513], [1.028, -1.687, -3.065], [0.984, -0.83, 1.474], [0.542, 1.133, 2.4], [-1.918, 2.397, 1.636], [-0.742, 2.944, 2.833], [-0.827, 4.675, 1.249], [0.664, 3.801, 0.883], [-0.98, 2.635, -0.627]]}

Bonds of each atom but hydrogen, with their lengths:
C1: Si2 1.855, H12 1.091, H13 1.088, H14 1.091
Si2: C1 1.855, C3 1.864, C4 1.856, N5 1.762
C3: Si2 1.864, H15 1.090, H16 1.092, H17 1.091
C4: Si2 1.856, H18 1.090, H19 1.088, H20 1.092
N5: Si2 1.762, C6 1.368, H21 1.006
C6: N5 1.368, O7 1.232, N8 1.360
O7: C6 1.232
N8: C6 1.360, C9 1.455, H22 1.001
C9: N8 1.455, C10 1.521, H23 1.091, H24 1.089
C10: C9 1.521, O11 1.407, H25 1.092, H26 1.096
O11: C10 1.407, H27 0.968

Double bond: C6=O7

SMILES: C[Si](C)(C)NC(=O)NCCO

{"atoms": ["Si", "C", "O", "C", "C", "C", "C", "C", "H", "H", "H", "H", "H", "H", "H", "H", "H", "H", "H", "H", "H", "H"],
 "positions": [[-2.042, -1.604, 2.324], [-2.124, -0.341, 0.933], [-0.817, -0.178, 0.412], [-0.781, 0.761, -0.645], [0.63, 0.888, -1.156], [1.399, -0.387, -1.57], [2.675, 0.25, -0.977], [1.768, 1.193, -0.156], [-3.402, -1.786, 2.875], [-1.145, -1.126, 3.391], [-1.55, -2.893, 1.806], [-2.514, 0.615, 1.305], [-2.814, -0.68, 0.15], [-1.146, 1.731, -0.284], [-1.45, 0.43, -1.45], [0.639, 1.615, -1.971], [1.067, -1.235, -0.974], [1.401, -0.66, -2.624], [3.23, 0.8, -1.736], [3.359, -0.396, -0.434], [1.537, 0.768, 0.819], [2.078, 2.229, -0.039]]}

Bonds of each atom but hydrogen, with their lengths:
Si1: C2 1.881, H9 1.479, H10 1.474, H11 1.474
C2: Si1 1.881, O3 1.416, H12 1.097, H13 1.097
O3: C2 1.416, C4 1.414
C4: O3 1.414, C5 1.506, H14 1.097, H15 1.098
C5: C4 1.506, C6 1.545, C8 1.545, H16 1.092
C6: C5 1.545, C7 1.545, H17 1.088, H18 1.089
C7: C6 1.545, C8 1.545, H19 1.089, H20 1.086
C8: C5 1.545, C7 1.545, H21 1.088, H22 1.088

SMILES: [SiH3]COCC1CCC1